Calculated electron affinities of radicals (isolated molecules, 298.15 K, machine-learned potential, ±0.5 kcal/mol)

radical,anion,electron affinity (kcal/mol)
CCSCC[NH],CCSCC[NH-],23.9
[CH2]C(=O)NC(CC(F)F)N=O,[CH2-]C(=O)NC(CC(F)F)N=O,50.3